Computed reaction enthalpies from bond strengths (gas phase, 298.15 K, bond dissociation enthalpies in kcal/mol, ±0.6 kcal/mol):

CCc1cccc(NC(C)=O)c1 + chloromethane, CCl → ethane, CC + CC(=O)Nc1cccc(CCl)c1
Broken: C-C in CCc1cccc(NC(C)=O)c1 77.8, C-Cl in chloromethane, CCl 83.6
Formed: C-C in ethane, CC 90.0, C-Cl in CC(=O)Nc1cccc(CCl)c1 71.7
ΔH = 161.4 - 161.7 = -0.3 kcal/mol